## Conformers, calculated (isolated molecules, atoms numbered as in the SMILES, hydrogens last, from a machine-learned potential, ±0.4 kJ/mol)

### CC(C)(C)[C@@H]1CC[C@H]([C@H](O)c2ccc3c[nH]nc3c2)c2nocc21

conformer,shape,ΔE (kJ/mol)
1,C1-C2-C5-C6 -50°; C7-C8-C9-O10 174°; C8-C9-O10-H41 42°; C8-C9-C11-C12 70°; hydrogen bond O10-H···N21 2.12 Å,0.00
2,C1-C2-C5-C6 -177°; C7-C8-C9-O10 173°; C8-C9-O10-H41 53°; C8-C9-C11-C12 73°; hydrogen bond O10-H···N21 2.00 Å,0.14
3,C1-C2-C5-C6 73°; C7-C8-C9-O10 66°; C8-C9-O10-H41 176°; C8-C9-C11-C12 94°,3.85
4,C1-C2-C5-C6 -49°; C7-C8-C9-O10 175°; C8-C9-O10-H41 42°; C8-C9-C11-C12 -98°; hydrogen bond O10-H···N21 2.09 Å,3.95
5,C1-C2-C5-C6 71°; C7-C8-C9-O10 65°; C8-C9-O10-H41 63°; C8-C9-C11-C12 95°,6.47

### CC(C)(C)[C@H]1CC[C@@H](Cc2ccc3cnccc3c2)CC1

conformer,shape,ΔE (kJ/mol)
1,C1-C2-C5-C6 56°; C7-C8-C9-C10 58°; C8-C9-C10-C11 -90°; C2 on C5 equatorial; C9 on C8 axial,0.00
2,C1-C2-C5-C6 158°; C7-C8-C9-C10 -61°; C8-C9-C10-C11 -70°; C2 on C5 axial; C9 on C8 equatorial,3.00
3,C1-C2-C5-C6 -169°; C7-C8-C9-C10 65°; C8-C9-C10-C11 88°; C2 on C5 axial; C9 on C8 equatorial,4.02
4,C1-C2-C5-C6 67°; C7-C8-C9-C10 -171°; C8-C9-C10-C11 72°,4.77
5,C1-C2-C5-C6 -175°; C7-C8-C9-C10 -60°; C8-C9-C10-C11 101°,7.09

### CC(C)(C)[C@@H]1CC[C@](/N=C/N2CSc3c(C=O)nnnc32)(NN)S1

conformer,shape,ΔE (kJ/mol)
1,C1-C2-C5-C6 60°; C7-C8-N9-C10 82°; N9-C10-N11-C12 -2°; C14-C15-C16-O17 0°; C7-C8-N22-N23 77°; hydrogen bond N23-H···N9 2.23 Å,0.00
2,C1-C2-C5-C6 -179°; C7-C8-N9-C10 124°; N9-C10-N11-C12 1°; C14-C15-C16-O17 0°; C7-C8-N22-N23 -177°,0.49
3,C1-C2-C5-C6 60°; C7-C8-N9-C10 151°; N9-C10-N11-C12 -2°; C14-C15-C16-O17 0°; C7-C8-N22-N23 -169°,6.11
4,C1-C2-C5-C6 53°; C7-C8-N9-C10 99°; N9-C10-N11-C12 -2°; C14-C15-C16-O17 -1°; C7-C8-N22-N23 71°,7.24
5,C1-C2-C5-C6 -68°; C7-C8-N9-C10 109°; N9-C10-N11-C12 -1°; C14-C15-C16-O17 -1°; C7-C8-N22-N23 -177°,8.68

### CC(C)(C)[C@@H]1CC[C@](/N=C\N2CSc3c(C=O)nnnc32)(NN)S1

conformer,shape,ΔE (kJ/mol)
1,C1-C2-C5-C6 175°; C7-C8-N9-C10 168°; N9-C10-N11-C12 9°; C14-C15-C16-O17 3°; C7-C8-N22-N23 61°,0.00
2,C1-C2-C5-C6 -68°; C7-C8-N9-C10 165°; N9-C10-N11-C12 14°; C14-C15-C16-O17 3°; C7-C8-N22-N23 61°,0.23
3,C1-C2-C5-C6 58°; C7-C8-N9-C10 161°; N9-C10-N11-C12 35°; C14-C15-C16-O17 0°; C7-C8-N22-N23 61°,1.95
4,C1-C2-C5-C6 -60°; C7-C8-N9-C10 140°; N9-C10-N11-C12 -119°; C14-C15-C16-O17 0°; C7-C8-N22-N23 69°; hydrogen bond N22-H···N20 2.18 Å,5.32
5,C1-C2-C5-C6 175°; C7-C8-N9-C10 168°; N9-C10-N11-C12 10°; C14-C15-C16-O17 2°; C7-C8-N22-N23 -46°,8.10

### CC(C)(C)[C@H]1CC[C@@H](/N=C\n2cccn2)CC1

conformer,shape,ΔE (kJ/mol)
1,C1-C2-C5-C6 58°; C7-C8-N9-C10 -155°; N9-C10-N11-C12 176°; C2 on C5 equatorial; N9 on C8 axial,0.00
2,C1-C2-C5-C6 -53°; C7-C8-N9-C10 -88°; N9-C10-N11-C12 -174°,18.02
3,C1-C2-C5-C6 -175°; C7-C8-N9-C10 -88°; N9-C10-N11-C12 -173°,18.23
4,C1-C2-C5-C6 -175°; C7-C8-N9-C10 -148°; N9-C10-N11-C12 -19°,19.91
5,C1-C2-C5-C6 67°; C7-C8-N9-C10 -150°; N9-C10-N11-C12 -19°,20.30

### CC(C)(C)[C@H]1CC[C@H](/N=C\n2cccn2)CC1

conformer,shape,ΔE (kJ/mol)
1,C1-C2-C5-C6 -67°; C7-C8-N9-C10 152°; N9-C10-N11-C12 -173°; C2 on C5 equatorial; N9 on C8 equatorial,0.00
2,C1-C2-C5-C6 57°; C7-C8-N9-C10 94°; N9-C10-N11-C12 -20°; C2 on C5 equatorial; N9 on C8 equatorial,1.17
3,C1-C2-C5-C6 175°; C7-C8-N9-C10 98°; N9-C10-N11-C12 -24°; C2 on C5 equatorial; N9 on C8 equatorial,1.21